Geometry (calculated, gas phase, Å, at the energy minimum)

**CS(=O)(=O)[C@H]1CO[C@H](C(F)(F)F)C1, C6H9F3O3S**

Rotational constants (GHz): 1.731, 0.385, 0.373

22
CS(=O)(=O)[C@H]1CO[C@H](C(F)(F)F)C1
C 0.0636 -1.7017 1.7952
S -0.3034 -0.0271 2.2221
O -1.6963 0.0474 2.5559
O 0.6891 0.4196 3.1554
C -0.0645 0.9179 0.7215
C 1.3177 0.7206 0.1157
O 1.1644 -0.3740 -0.7860
C -0.1259 -0.3102 -1.3565
C -0.0457 0.3134 -2.7394
F 0.7381 -0.3895 -3.5508
F 0.4363 1.5620 -2.6907
F -1.2629 0.3714 -3.2932
C -1.0154 0.5132 -0.4082
H -0.0476 -2.2547 2.7254
H 1.0797 -1.7753 1.4214
H -0.6547 -2.0578 1.0619
H -0.2284 1.9368 1.0713
H 1.6263 1.6198 -0.4191
H 2.0811 0.4540 0.8423
H -0.4818 -1.3302 -1.4993
H -1.4038 1.3987 -0.9050
H -1.8661 -0.0542 -0.0400

**CS(=O)(=O)[C@H]1CO[C@@H](C(F)(F)F)C1, C6H9F3O3S**

Rotational constants (GHz): 1.500, 0.430, 0.409

22
CS(=O)(=O)[C@H]1CO[C@@H](C(F)(F)F)C1
C 0.1767 0.9789 -2.0268
S 1.1680 1.6697 -0.7391
O 2.5242 1.2509 -0.9424
O 0.8496 3.0646 -0.6343
C 0.5966 0.9023 0.7713
C -0.9089 1.0689 0.9829
O -1.4790 -0.1413 0.5061
C -0.6152 -1.1654 0.9455
C -0.8784 -2.3992 0.1115
F -2.1321 -2.8226 0.2402
F -0.0668 -3.3866 0.5072
F -0.6529 -2.1879 -1.1879
C 0.8136 -0.6188 0.8076
H 0.3387 -0.0923 -2.0884
H -0.8696 1.2055 -1.8471
H 0.5237 1.4687 -2.9340
H 1.1806 1.4340 1.5219
H -1.1246 1.1947 2.0475
H -1.3442 1.8986 0.4332
H -0.8347 -1.4352 1.9839
H 1.2952 -0.9723 -0.1021
H 1.4394 -0.9150 1.6436

**C=CC[C@H](N)C(=O)NCCC#N, C8H13N3O**

Rotational constants (GHz): 2.031, 0.448, 0.418

25
C=CC[C@H](N)C(=O)NCCC#N
C -3.1562 -0.0581 -2.1411
C -2.3090 0.5983 -1.3476
C -0.9958 1.1561 -1.7953
C 0.1832 0.3510 -1.2287
N 0.2212 -1.0495 -1.6378
C 0.2158 0.4808 0.2938
O -0.0300 1.5389 0.8567
N 0.5613 -0.6408 0.9576
C 0.7490 -0.6194 2.3862
C 2.0325 0.1126 2.7912
C 3.2129 -0.5435 2.2316
N 4.1184 -1.0943 1.7695
H -4.0875 -0.4563 -1.7651
H -2.9463 -0.1933 -3.1947
H -2.5516 0.7274 -0.2983
H -0.8943 2.1869 -1.4574
H -0.9325 1.1385 -2.8845
H 1.1103 0.8188 -1.5672
H -0.7234 -1.4146 -1.6933
H 0.6252 -1.1351 -2.5593
H 0.8116 -1.4370 0.3924
H -0.0924 -0.1007 2.8421
H 0.7683 -1.6452 2.7463
H 2.1247 0.1408 3.8763
H 1.9846 1.1377 2.4266

**CCc1cc([Si](C)(C)CC(=O)O)ccc1F, C12H17FO2Si**

Rotational constants (GHz): 0.680, 0.298, 0.278

33
CCc1cc([Si](C)(C)CC(=O)O)ccc1F
C -3.7052 1.0178 1.4169
C -3.4421 0.3293 0.0781
C -2.0702 0.6409 -0.4479
C -0.9974 -0.2343 -0.3016
C 0.2977 0.0694 -0.7425
Si 1.7011 -1.1234 -0.4471
C 3.2577 -0.5139 -1.2612
C 1.2481 -2.8362 -1.0272
C 1.9966 -1.2189 1.4269
C 2.0831 0.1502 2.0020
O 3.0253 0.8972 1.8981
O 0.9443 0.5172 2.6306
C 0.5032 1.3091 -1.3559
C -0.5443 2.2093 -1.5256
C -1.7973 1.8555 -1.0664
F -2.8085 2.7317 -1.2245
H -2.9769 0.6973 2.1612
H -3.6293 2.0990 1.3126
H -4.7017 0.7807 1.7863
H -4.1923 0.6437 -0.6473
H -3.5343 -0.7512 0.1925
H -1.1923 -1.1854 0.1839
H 4.0551 -1.2495 -1.1453
H 3.5961 0.4152 -0.8014
H 3.1109 -0.3447 -2.3286
H 0.3245 -3.1844 -0.5631
H 2.0355 -3.5509 -0.7833
H 1.1035 -2.8495 -2.1080
H 2.9482 -1.7260 1.5864
H 1.1964 -1.7843 1.9015
H 1.0776 1.4333 2.9054
H 1.4888 1.5861 -1.7063
H -0.4019 3.1695 -1.9993

**O=C(Cc1ccc(Cl)cc1)[C@H](O)CCl, C10H10Cl2O2**

Rotational constants (GHz): 1.150, 0.237, 0.225

24
O=C(Cc1ccc(Cl)cc1)[C@H](O)CCl
O 1.1513 1.3251 -2.4951
C 0.4028 1.0079 -1.5981
C 0.6151 1.4584 -0.1698
C 0.6816 0.2969 0.7897
C -0.2382 0.1557 1.8251
C -0.1839 -0.9334 2.6892
C 0.8040 -1.8897 2.5083
Cl 0.8758 -3.2533 3.5696
C 1.7390 -1.7688 1.4870
C 1.6714 -0.6756 0.6347
C -0.7868 0.1055 -1.9158
O -0.8346 -0.1634 -3.2837
C -2.0982 0.6998 -1.4330
Cl -2.3088 2.3786 -1.9976
H 1.5366 2.0384 -0.1551
H -0.2065 2.1248 0.0997
H -1.0052 0.9061 1.9681
H -0.8971 -1.0406 3.4928
H 2.5031 -2.5220 1.3652
H 2.3968 -0.5789 -0.1633
H -0.6450 -0.8286 -1.3562
H -0.0997 0.3275 -3.6771
H -2.1520 0.7099 -0.3477
H -2.9214 0.1194 -1.8366

**Oc1ccnc(O)n1, C4H4N2O2**

Rotational constants (GHz): 4.006, 2.034, 1.349

12
Oc1ccnc(O)n1
O -0.3907 2.4649 0.1166
C -0.1384 1.1524 0.0849
C 0.9816 0.6574 0.7549
C 1.1655 -0.7041 0.6658
N 0.3380 -1.5153 -0.0094
C -0.6853 -0.9111 -0.5951
O -1.5406 -1.6775 -1.2785
N -0.9774 0.3872 -0.5906
H -1.1939 2.6009 -0.4005
H 1.6469 1.3066 1.2982
H 2.0059 -1.1822 1.1501
H -1.2115 -2.5793 -1.1963